# Molecules in contact, computed (isolated molecules, best geometry found, against the relaxed molecules far apart, ±0.4 kJ/mol)

pair: interaction energy (kJ/mol)
[SiH3]C/C=C/CCl with CSC: -17
CSSC with O=CC=O: -20
c1ccccc1 with ClC(Cl)Cl: -23